Computed positions (bohr), a relaxed molecule. Atoms in the order of the SMILES, hydrogens last

{"atoms": ["C", "C", "C", "C", "O", "C", "C", "O", "C", "C", "C", "H", "H", "H", "H", "H", "H", "H", "H", "H", "H", "H", "H", "H", "H", "H", "H"],
 "positions": [[6.101, -3.084, -0.827], [3.263, -2.708, -0.563], [2.521, 0.064, -0.751], [-0.296, 0.521, -0.506], [-0.986, -0.231, 2.038], [-3.208, -1.419, 2.338], [-3.695, -1.956, 5.08], [-4.624, -1.962, 0.638], [-1.007, 3.23, -0.9], [-3.676, 3.889, -1.61], [-1.601, 4.091, -3.54], [6.613, -5.073, -0.705], [7.114, -2.076, 0.654], [6.77, -2.369, -2.64], [2.619, -3.465, 1.244], [2.276, -3.77, -2.034], [3.497, 1.159, 0.706], [3.122, 0.825, -2.575], [-1.348, -0.67, -1.819], [-5.194, -3.342, 5.248], [-4.28, -0.207, 5.998], [-1.983, -2.61, 6.005], [-0.011, 4.556, 0.296], [-4.451, 5.622, -0.866], [-4.994, 2.343, -1.792], [-0.977, 5.949, -4.098], [-1.554, 2.686, -5.021]]}

Bonds of each atom but hydrogen, with their lengths:
C1: C2 2.875, H12 2.057, H13 2.058, H14 2.061
C2: C1 2.875, C3 2.876, H15 2.062, H16 2.065
C3: C2 2.876, C4 2.864, H17 2.067, H18 2.066
C4: C3 2.864, O5 2.741, C9 2.828, H19 2.061
O5: C4 2.741, C6 2.537
C6: O5 2.537, C7 2.836, O8 2.278
C7: C6 2.836, H20 2.048, H21 2.060, H22 2.053
O8: C6 2.278
C9: C4 2.828, C10 2.839, C11 2.840, H23 2.045
C10: C9 2.839, C11 2.841, H24 2.039, H25 2.040
C11: C9 2.840, C10 2.841, H26 2.038, H27 2.042

Double bond: C6=O8

SMILES: CCC[C@@H](OC(C)=O)C1CC1